Enthalpies of isomers of C5H8O3Si (calculated, gas phase, 298.15 K, ±0.008 eV):

isomer: ΔH relative to the lowest isomer listed (eV)
O=CC(=O)/C=C/[C@@H](O)[SiH3]: 0.000
O=CC(=O)/C=C\[C@@H](O)[SiH3]: 0.011